Geometry, calculated (gas phase, Å, at the energy minimum)

O=C(O/C=N/O)[C@@]1(OCc2cnnnc2)OC[C@@H]2CCCS[C@@H]21, C13H16N4O5S:

39
C13H16N4O5S
H -0.744 -3.688 -1.191
S 1.509 -2.211 0.513
N -1.286 3.868 2.798
H -2.020 -1.585 0.608
C -1.621 -1.893 -2.025
C -0.013 -0.450 -1.135
O 1.605 1.321 -1.223
H -0.543 -4.137 1.404
O 1.450 -0.053 -3.014
H -2.704 -1.870 -1.916
H -1.512 -3.139 2.483
N 3.027 3.031 -1.183
H 4.314 4.362 -1.295
C -1.693 -2.608 0.409
C 0.530 2.151 1.837
H -0.742 1.935 -0.922
O -0.291 0.172 0.080
C 0.419 -1.904 -0.879
C 2.652 1.991 -1.799
H 0.016 -1.214 2.108
H 0.994 -2.207 -1.756
C -0.879 -3.115 1.594
H -2.088 1.185 -0.068
H -2.593 -3.215 0.293
H 1.313 1.482 1.512
H -1.361 -2.288 -3.007
C 1.081 0.287 -1.928
N -0.098 3.754 3.365
C -0.692 2.213 1.188
O 4.111 3.606 -1.850
C -1.584 3.114 1.737
H -2.580 3.256 1.335
O -1.146 -0.531 -1.950
C -0.920 -2.650 -0.907
N 0.807 2.907 2.903
C -1.017 1.388 -0.017
C 0.325 -2.233 1.881
H 3.076 1.586 -2.707
H 0.899 -2.617 2.724

Rotational constants (GHz): 0.284, 0.204, 0.152

O=C(O/C=N/O)[C@@]1(OCc2cnnnc2)OC[C@H]2CCCS[C@@H]21, C13H16N4O5S:

39
C13H16N4O5S
C -0.696 -1.768 -0.065
C 2.193 0.945 -0.875
S -2.119 0.491 -0.826
C -1.027 -0.336 0.336
N 3.091 1.366 -4.988
C 0.448 -2.053 0.889
H -2.675 -2.216 -1.953
N 4.058 1.481 -4.089
O 0.808 0.668 -0.748
O 0.834 2.515 1.281
H -3.894 -2.806 -0.830
H -4.234 -0.409 -1.316
H -1.505 -0.348 1.319
C 3.771 1.353 -2.794
H 2.778 0.123 -0.459
C -1.919 -2.661 0.015
H 0.496 0.819 -3.105
H -0.318 -1.749 -1.090
C 0.369 0.254 0.505
C 0.426 1.414 1.509
H -0.980 2.201 6.497
H -3.851 -0.641 0.388
O -0.073 1.007 2.704
H 0.085 -2.355 1.873
H -2.288 -2.673 1.046
O -0.546 2.588 5.735
C -0.082 1.931 3.713
H 1.160 -2.788 0.522
N -0.619 1.554 4.795
H -1.660 -3.689 -0.244
H 4.614 1.459 -2.122
C 2.491 1.099 -2.333
C -3.020 -2.157 -0.919
N 1.844 1.135 -4.625
C 1.536 1.004 -3.329
C -3.454 -0.724 -0.625
O 1.145 -0.794 1.030
H 2.448 1.863 -0.341
H 0.363 2.897 3.519

Rotational constants (GHz): 0.304, 0.155, 0.119